## Bonds broken and formed (calculated, gas phase, 298.15 K, bond dissociation enthalpies in kJ/mol, from a machine-learned potential, ±2 kJ/mol)

CC(=O)NCC(=O)CC(C)(C)C + O → CO + CC(C)(C)CC(=O)CNC=O: ΔH 88.1 kJ/mol
  broken: C-C in CC(=O)NCC(=O)CC(C)(C)C 372.6, O-H in O 496.4
  formed: C-O in CO 384.1, C-H in CC(C)(C)CC(=O)CNC=O 396.8